# Computed bonds broken and formed (isolated molecules, 298.15 K, bond dissociation enthalpies in kJ/mol, from a machine-learned potential, ±2 kJ/mol)

C=CCC=NCCl + S (hydrogen sulfide) -> SCC=NCCl + C=C (ethylene): ΔH 24.9 kJ/mol
  broken: C-C in C=CCC=NCCl 361.7, S-H in S (hydrogen sulfide) 380.5
  formed: C-S in SCC=NCCl 255.2, C-H in C=C (ethylene) 462.1

FC(F)(F)n1cncn1 + CCl (chloromethane) -> C (methane) + FC(F)(F)n1ncnc1Cl: ΔH 4.7 kJ/mol
  broken: H-C in FC(F)(F)n1cncn1 500.4, C-Cl in CCl (chloromethane) 349.7
  formed: H-C in C (methane) 438.0, C-Cl in FC(F)(F)n1ncnc1Cl 407.4